Vibrations (calculated, isolated molecules, harmonic)

NNc1ccc(N)c(NC(=O)[C@]23CCCS[C@@H]2O[C@H](F)N3)c1, C13H18FN5O2S:

Frequencies (harmonic, cm-1): 20, 30, 59, 78, 95, 112, 121, 121, 162, 175, 203, 226, 239, 265, 304, 314, 326, 333, 355, 371, 389, 397, 415, 430, 445, 462, 476, 498, 539, 562, 565, 616, 623, 637, 653, 670, 681, 718, 764, 776, 791, 806, 816, 839, 850, 862, 869, 883, 898, 922, 928, 944, 956, 982, 1002, 1020, 1046, 1058, 1086, 1106, 1108, 1133, 1152, 1169, 1178, 1185, 1207, 1221, 1250, 1263, 1282, 1299, 1317, 1320, 1325, 1339, 1345, 1357, 1365, 1370, 1387, 1390, 1392, 1433, 1441, 1470, 1492, 1501, 1525, 1560, 1589, 1636, 1654, 1681, 1692, 1715, 3009, 3045, 3045, 3047, 3092, 3109, 3119, 3137, 3169, 3171, 3203, 3445, 3470, 3493, 3530, 3564, 3582, 3608
Zero-point energy: 8.832 eV
Entropy at 298.15 K (vibrations below 60 cm^-1 counted as 60): 597.4 J/(mol K)
Rotational constants (GHz): 0.434, 0.165, 0.155

NNc1ccc(/N=N/c2ccc(N)cc2)cc1, C12H13N5:

Frequencies (harmonic, cm-1): 23, 37, 61, 75, 112, 165, 191, 194, 246, 279, 305, 324, 370, 384, 418, 426, 434, 441, 492, 515, 538, 553, 580, 595, 642, 652, 670, 730, 746, 793, 825, 827, 837, 847, 854, 862, 937, 946, 963, 967, 984, 985, 1023, 1026, 1086, 1121, 1139, 1163, 1169, 1179, 1219, 1266, 1307, 1310, 1325, 1330, 1336, 1345, 1357, 1438, 1466, 1499, 1521, 1546, 1548, 1632, 1636, 1651, 1655, 1670, 1694, 3172, 3174, 3176, 3196, 3202, 3202, 3218, 3218, 3451, 3565, 3574, 3603, 3679
Zero-point energy: 6.566 eV
Entropy at 298.15 K (vibrations below 60 cm^-1 counted as 60): 510.8 J/(mol K)
Rotational constants (GHz): 2.319, 0.148, 0.140

NNc1ccc(NC(=O)[C@H]2CCCc3cccnc32)cc1, C16H18N4O:

Frequencies (harmonic, cm-1): 23, 26, 52, 62, 81, 104, 119, 156, 168, 196, 237, 262, 313, 319, 349, 355, 378, 400, 421, 431, 440, 467, 483, 520, 539, 561, 576, 614, 638, 654, 669, 720, 729, 740, 753, 798, 814, 824, 837, 847, 855, 864, 881, 909, 935, 945, 952, 964, 975, 983, 998, 1028, 1033, 1076, 1087, 1113, 1133, 1136, 1170, 1174, 1190, 1200, 1214, 1218, 1244, 1256, 1282, 1282, 1295, 1297, 1322, 1327, 1334, 1352, 1362, 1375, 1381, 1394, 1436, 1469, 1483, 1489, 1493, 1507, 1510, 1554, 1601, 1623, 1636, 1653, 1673, 1693, 1740, 3018, 3032, 3048, 3052, 3073, 3102, 3121, 3164, 3172, 3177, 3181, 3197, 3212, 3251, 3445, 3486, 3562, 3589
Zero-point energy: 8.843 eV
Entropy at 298.15 K (vibrations below 60 cm^-1 counted as 60): 566.7 J/(mol K)
Rotational constants (GHz): 0.661, 0.149, 0.130

NNc1ccc(NC(=O)[C@H]2CCNC[C@H]3CCC[C@H]3C2)nc1, C16H25N5O:

Frequencies (harmonic, cm-1): 23, 36, 42, 59, 67, 91, 105, 125, 142, 164, 177, 206, 227, 231, 283, 289, 318, 326, 331, 355, 380, 399, 423, 446, 450, 474, 525, 552, 565, 613, 626, 648, 652, 667, 707, 744, 764, 779, 803, 810, 820, 834, 838, 858, 874, 877, 887, 911, 915, 933, 947, 952, 972, 987, 990, 1006, 1029, 1036, 1044, 1059, 1077, 1085, 1107, 1137, 1148, 1161, 1167, 1177, 1193, 1218, 1229, 1244, 1256, 1272, 1276, 1292, 1299, 1304, 1305, 1309, 1313, 1325, 1331, 1332, 1341, 1344, 1355, 1359, 1367, 1389, 1396, 1400, 1414, 1416, 1435, 1491, 1496, 1497, 1501, 1503, 1509, 1511, 1517, 1523, 1525, 1586, 1635, 1659, 1692, 1738, 2962, 2966, 3006, 3027, 3040, 3043, 3044, 3046, 3060, 3066, 3075, 3085, 3087, 3092, 3109, 3111, 3114, 3174, 3182, 3250, 3411, 3442, 3521, 3563, 3584
Zero-point energy: 11.258 eV
Entropy at 298.15 K (vibrations below 60 cm^-1 counted as 60): 608.6 J/(mol K)
Rotational constants (GHz): 0.623, 0.125, 0.116